Relaxed molecules: calculated positions (Å); atoms in the order of the SMILES, hydrogens last

**N[C@H](S)c1ccccc1**

{"atoms": ["N", "C", "S", "C", "C", "C", "C", "C", "C", "H", "H", "H", "H", "H", "H", "H", "H", "H"],
 "positions": [[-0.411, -2.054, -1.46], [-0.605, -1.622, -0.086], [-2.382, -1.679, 0.32], [-0.017, -0.252, 0.136], [0.537, 0.072, 1.372], [1.062, 1.338, 1.6], [1.036, 2.294, 0.59], [0.487, 1.974, -0.647], [-0.036, 0.706, -0.876], [-0.837, -2.961, -1.6], [0.579, -2.13, -1.664], [-0.177, -2.302, 0.658], [-2.739, -0.731, -0.555], [0.553, -0.671, 2.16], [1.492, 1.578, 2.563], [1.446, 3.278, 0.763], [0.469, 2.712, -1.436], [-0.456, 0.448, -1.838]]}

**O/N=C\CC1CCC1**

{"atoms": ["O", "N", "C", "C", "C", "C", "C", "C", "H", "H", "H", "H", "H", "H", "H", "H", "H", "H", "H"],
 "positions": [[-0.764, 2.305, 1.616], [-0.415, 2.868, 0.374], [-0.592, 2.047, -0.586], [-1.074, 0.634, -0.508], [0.078, -0.347, -0.654], [-0.211, -1.854, -0.476], [1.159, -1.982, 0.226], [1.109, -0.461, 0.492], [-0.609, 3.038, 2.214], [-0.315, 2.459, -1.55], [-1.795, 0.468, -1.313], [-1.58, 0.467, 0.441], [0.598, -0.182, -1.601], [-1.029, -2.003, 0.23], [-0.396, -2.448, -1.368], [1.944, -2.234, -0.485], [1.228, -2.646, 1.083], [2.031, 0.111, 0.413], [0.634, -0.239, 1.448]]}